**Geometry of O=C(NCCO)c1ccccc1, C9H11NO2 (calculated, isolated molecules, Å, at the energy minimum)**

Rotational constants (GHz): 2.635, 0.466, 0.412

23
C9H11NO2
O 1.1340 1.1585 -0.8656
C 0.3733 0.5502 -0.1183
N 0.5704 0.4843 1.2157
C 1.6359 1.2048 1.9003
C 3.0429 0.6949 1.6110
O 3.5918 1.2094 0.4230
C -0.8218 -0.1709 -0.6518
C -1.9517 -0.4417 0.1199
C -3.0335 -1.1135 -0.4374
C -2.9895 -1.5207 -1.7660
C -1.8669 -1.2447 -2.5408
C -0.7897 -0.5656 -1.9883
H -0.0074 -0.1378 1.7486
H 1.4306 1.1170 2.9662
H 1.5823 2.2595 1.6282
H 3.6984 1.0137 2.4221
H 3.0269 -0.4016 1.6057
H 2.8776 1.2417 -0.2307
H -2.0135 -0.1007 1.1448
H -3.9115 -1.3085 0.1615
H -3.8304 -2.0442 -2.1979
H -1.8336 -1.5560 -3.5750
H 0.0856 -0.3280 -2.5752